# Calculated effects of one substituent (isolated molecules, 298.15 K, ±0.5 kcal/mol)

## Bond dissociation enthalpy

| substituent | molecule | product | bond dissociation enthalpy (kcal/mol) |
| --- | --- | --- | --- |
| H | O=C(O)CC1=CCCC1 | O=C(O)CC1=CC[CH]C1 + [H] | 96.9 |
| aminomethyl | NCC1CCC=C1CC(=O)O | NCC1[CH]CC=C1CC(=O)O + [H] | 97.6 |
| 2-thienyl | O=C(O)CC1=CCCC1c1cccs1 | O=C(O)CC1=CC[CH]C1c1cccs1 + [H] | 97.6 |
| ethyl | CCC1CCC=C1CC(=O)O | CCC1[CH]CC=C1CC(=O)O + [H] | 97.6 |
| 2-furyl | O=C(O)CC1=CCCC1c1ccco1 | O=C(O)CC1=CC[CH]C1c1ccco1 + [H] | 98.2 |
| carbamoyl | NC(=O)C1CCC=C1CC(=O)O | NC(=O)C1[CH]CC=C1CC(=O)O + [H] | 98.4 |

## Deprotonation enthalpy

| substituent | molecule | product | deprotonation enthalpy (kcal/mol) |
| --- | --- | --- | --- |
| nitro | N#CCNC(=O)NC[N+](=O)[O-] | N#CCNC(=O)N[CH-][N+](=O)[O-] | 335.2 |
| acetyl | CC(=O)CNC(=O)NCC#N | CC(=O)[CH-]NC(=O)NCC#N | 340.6 |
| carboxy | N#CCNC(=O)NCC(=O)O | N#CCNC(=O)N[CH-]C(=O)O | 344.8 |
| methylsulfonyl | CS(=O)(=O)CNC(=O)NCC#N | CS(=O)(=O)[CH-]NC(=O)NCC#N | 346.4 |
| formyl | N#CCNC(=O)NCC=O | N#CCNC(=O)N[CH-]C=O | 346.7 |
| methoxycarbonyl | COC(=O)CNC(=O)NCC#N | COC(=O)[CH-]NC(=O)NCC#N | 348.1 |
| carbamoyl | N#CCNC(=O)NCC(N)=O | N#CCNC(=O)N[CH-]C(N)=O | 350.7 |

| substituent | molecule | product | deprotonation enthalpy (kcal/mol) |
| --- | --- | --- | --- |
| nitro | CP(C)(=O)C[N+](=O)[O-] | CP(C)(=O)[CH-][N+](=O)[O-] | 335.1 |
| formyl | CP(C)(=O)CC=O | CP(C)(=O)[CH-]C=O | 340.8 |
| methylsulfonyl | CP(C)(=O)CS(C)(=O)=O | CP(C)(=O)[CH-]S(C)(=O)=O | 345.1 |
| acetyl | CC(=O)CP(C)(C)=O | CC(=O)[CH-]P(C)(C)=O | 345.1 |
| carboxy | CP(C)(=O)CC(=O)O | CP(C)(=O)[CH-]C(=O)O | 345.7 |
| cyano | CP(C)(=O)CC#N | CP(C)(=O)[CH-]C#N | 347.0 |
| methoxycarbonyl | COC(=O)CP(C)(C)=O | COC(=O)[CH-]P(C)(C)=O | 347.5 |
| methylsulfinyl | CS(=O)CP(C)(C)=O | CS(=O)[CH-]P(C)(C)=O | 353.4 |
| carbamoyl | CP(C)(=O)CC(N)=O | CP(C)(=O)[CH-]C(N)=O | 353.6 |